Tautomeric equilibria, computed (gas phase, 298.15 K, ±0.2 to 0.6 kcal/mol)

tautomer A	tautomer B	ΔH (A to B) (kcal/mol)	ΔG (A to B) (kcal/mol)
FC(F)CC=S	FC(F)C=CS	-1.2	-1.3
OCCCC=S	OCCC=CS	-2.3	-1.5
S=CCCc1ccccc1	SC=CCc1ccccc1	-1.3	-1.8
S=CCOc1ccccc1	SC=COc1ccccc1	-4.9	-5.1
S=CCS	SC=CS	-2.4	-2.8
S=CCc1ccco1	SC=Cc1ccco1	-5.2	-5.0
[SiH3]CC=S	[SiH3]C=CS	-0.1	-0.1
C=C(O)CC=C=[N+]([O-])O	CC(=O)CC=C[N+](=O)[O-]	-49.4	-49.2
CC(=O)CC=C=[N+]([O-])O	CC(=O)CC=C[N+](=O)[O-]	-37.3	-37.8
CC(O)=CC=C[N+](=O)[O-]	CC(=O)CC=C[N+](=O)[O-]	-3.5	-4.0
CC(O)=CC=C=[N+]([O-])O	CC(=O)CC=C[N+](=O)[O-]	-41.2	-41.1
Cc1ccc(C=C=[N+]([O-])O)cc1	Cc1ccc(C=C[N+](=O)[O-])cc1	-38.1	-37.4
N#Cc1ccc(C=C=[N+]([O-])O)cc1	N#Cc1ccc(C=C[N+](=O)[O-])cc1	-37.2	-36.5
[O-][N+](O)=C=CCCO	O=[N+]([O-])C=CCCO	-38.3	-37.6
[O-][N+](O)=C=COC(F)(F)F	O=[N+]([O-])C=COC(F)(F)F	-38.6	-37.9